Reaction energies (calculated, isolated molecules, 298.15 K, ±3 to 6 kJ/mol)

| reaction | ΔH (kJ/mol) | ΔG (kJ/mol) | log10 K |
| --- | --- | --- | --- |
| C#CC(O)C(=O)OCF + C (methane) = C#CCO (hydroxymethylacetylene) + CC(=O)OCF | 5.1 | -6.0 | 1.1 |
| C#CC(O)C(=O)OCF + O (water) = C#CC(O)C(=O)O + OCF | -2.5 | -7.4 | 1.3 |
| CC1(S(=O)(=O)c2cccc(C(F)(F)F)c2)CCCCC1S(C)(=O)=O + O[N+](=O)[O-] (nitric acid) = CC1(S(=O)(=O)c2cc(C(F)(F)F)ccc2[N+](=O)[O-])CCCCC1S(C)(=O)=O + O (water) | -83.6 | -75.9 | 13.3 |
| CC1(S(=O)(=O)c2cccc(C(F)(F)F)c2)CCCCC1S(C)(=O)=O + ClCl (chlorine) = CC1(S(=O)(=O)c2cccc(C(F)(F)F)c2)CCC(Cl)CC1S(C)(=O)=O + Cl (hydrogen chloride) | -125.1 | -122.2 | 21.4 |
| C#Cc1cccc(CN)n1 + O[N+](=O)[O-] (nitric acid) = C#Cc1cc([N+](=O)[O-])cc(CN)n1 + O (water) | -116.3 | -110.8 | 19.4 |
| c1nnc2c(n1)NCC2 + ClCl (chlorine) = Clc1nnc2c(n1)NCC2 + Cl (hydrogen chloride) | -121.5 | -119.7 | 21.0 |
| c1nnc2c(n1)NCC2 + O[N+](=O)[O-] (nitric acid) = O=[N+]([O-])c1nnc2c(n1)NCC2 + O (water) | -101.4 | -97.6 | 17.1 |